Computed bonds broken and formed (gas phase, 298.15 K, bond dissociation enthalpies in kJ/mol, ±2 kJ/mol):

COCC(=O)C=CCN(C)C + hydrogen sulfide, S → COCC(=O)C=CS + trimethylamine, CN(C)C; broken C-C in COCC(=O)C=CCN(C)C 391, S-H in hydrogen sulfide, S 380; formed C-S in COCC(=O)C=CS 379, C-H in trimethylamine, CN(C)C 387; ΔH 771 - 766 = 5 kJ/mol

OCCCC=C=CC1CCC1 + hydrogen fluoride, F → OCCF + CC=C=CC1CCC1; broken C-C in OCCCC=C=CC1CCC1 323, F-H in hydrogen fluoride, F 570; formed C-F in OCCF 476, C-H in CC=C=CC1CCC1 372; ΔH 893 - 848 = 45 kJ/mol